Computed bond lengths and angles (isolated molecules, atoms numbered as in the SMILES, hydrogens last)

C#CC[C@H]1C(=O)N[C@@H]1CO:

{"bond": "C1#C2", "length_angstrom": 1.205}
{"bond": "C2-C3", "length_angstrom": 1.462}
{"bond": "C3-C4", "length_angstrom": 1.520}
{"bond": "C4-C5", "length_angstrom": 1.535}
{"bond": "C5=O6", "length_angstrom": 1.200}
{"bond": "C5-N7", "length_angstrom": 1.380}
{"bond": "N7-C8", "length_angstrom": 1.476}
{"bond": "C8-C9", "length_angstrom": 1.513}
{"bond": "C9-O10", "length_angstrom": 1.411}
{"bond": "C8-C4", "length_angstrom": 1.549}
{"bond": "C1-H11", "length_angstrom": 1.062}
{"bond": "C3-H12", "length_angstrom": 1.092}
{"bond": "C3-H13", "length_angstrom": 1.090}
{"bond": "C4-H14", "length_angstrom": 1.088}
{"bond": "N7-H15", "length_angstrom": 1.008}
{"bond": "C8-H16", "length_angstrom": 1.092}
{"bond": "C9-H17", "length_angstrom": 1.089}
{"bond": "C9-H18", "length_angstrom": 1.095}
{"bond": "O10-H19", "length_angstrom": 0.961}

{"angle": "C1-C2-C3", "value_degrees": 177.5}
{"angle": "C2-C3-C4", "value_degrees": 111.1}
{"angle": "C3-C4-C5", "value_degrees": 114.7}
{"angle": "C3-C4-C8", "value_degrees": 117.0}
{"angle": "C5-C4-C8", "value_degrees": 85.7}
{"angle": "C4-C5-O6", "value_degrees": 135.8}
{"angle": "C4-C5-N7", "value_degrees": 91.7}
{"angle": "O6-C5-N7", "value_degrees": 132.5}
{"angle": "C5-N7-C8", "value_degrees": 94.4}
{"angle": "N7-C8-C9", "value_degrees": 113.9}
{"angle": "N7-C8-C4", "value_degrees": 87.5}
{"angle": "C9-C8-C4", "value_degrees": 117.4}
{"angle": "C8-C9-O10", "value_degrees": 112.3}

CC(C)N1CC[C@H](C(=O)c2ncncc2S(N)(=O)=O)C[C@H]1F:

{"bond": "C1-C2", "length_angstrom": 1.527}
{"bond": "C2-C3", "length_angstrom": 1.523}
{"bond": "C2-N4", "length_angstrom": 1.470}
{"bond": "N4-C5", "length_angstrom": 1.459}
{"bond": "C5-C6", "length_angstrom": 1.519}
{"bond": "C6-C7", "length_angstrom": 1.534}
{"bond": "C7-C8", "length_angstrom": 1.501}
{"bond": "C8=O9", "length_angstrom": 1.213}
{"bond": "C8-C10", "length_angstrom": 1.513}
{"bond": "C10:N11", "length_angstrom": 1.333}
{"bond": "N11:C12", "length_angstrom": 1.334}
{"bond": "C12:N13", "length_angstrom": 1.330}
{"bond": "N13:C14", "length_angstrom": 1.334}
{"bond": "C14:C15", "length_angstrom": 1.389}
{"bond": "C15-S16", "length_angstrom": 1.767}
{"bond": "S16-N17", "length_angstrom": 1.626}
{"bond": "S16=O18", "length_angstrom": 1.426}
{"bond": "S16=O19", "length_angstrom": 1.427}
{"bond": "C7-C20", "length_angstrom": 1.519}
{"bond": "C20-C21", "length_angstrom": 1.513}
{"bond": "C21-F22", "length_angstrom": 1.433}
{"bond": "C21-N4", "length_angstrom": 1.407}
{"bond": "C15:C10", "length_angstrom": 1.395}
{"bond": "C1-H23", "length_angstrom": 1.087}
{"bond": "C1-H24", "length_angstrom": 1.091}
{"bond": "C1-H25", "length_angstrom": 1.090}
{"bond": "C2-H26", "length_angstrom": 1.093}
{"bond": "C3-H27", "length_angstrom": 1.090}
{"bond": "C3-H28", "length_angstrom": 1.088}
{"bond": "C3-H29", "length_angstrom": 1.090}
{"bond": "C5-H30", "length_angstrom": 1.097}
{"bond": "C5-H31", "length_angstrom": 1.088}
{"bond": "C6-H32", "length_angstrom": 1.091}
{"bond": "C6-H33", "length_angstrom": 1.092}
{"bond": "C7-H34", "length_angstrom": 1.094}
{"bond": "C12-H35", "length_angstrom": 1.081}
{"bond": "C14-H36", "length_angstrom": 1.082}
{"bond": "N17-H37", "length_angstrom": 1.010}
{"bond": "N17-H38", "length_angstrom": 1.012}
{"bond": "C20-H39", "length_angstrom": 1.089}
{"bond": "C20-H40", "length_angstrom": 1.090}
{"bond": "C21-H41", "length_angstrom": 1.089}

{"angle": "C1-C2-C3", "value_degrees": 110.9}
{"angle": "C1-C2-N4", "value_degrees": 114.4}
{"angle": "C3-C2-N4", "value_degrees": 110.3}
{"angle": "C2-N4-C5", "value_degrees": 115.5}
{"angle": "C2-N4-C21", "value_degrees": 115.4}
{"angle": "C5-N4-C21", "value_degrees": 114.1}
{"angle": "N4-C5-C6", "value_degrees": 110.6}
{"angle": "C5-C6-C7", "value_degrees": 109.3}
{"angle": "C6-C7-C8", "value_degrees": 109.9}
{"angle": "C6-C7-C20", "value_degrees": 109.9}
{"angle": "C8-C7-C20", "value_degrees": 111.4}
{"angle": "C7-C8-O9", "value_degrees": 124.2}
{"angle": "C7-C8-C10", "value_degrees": 116.7}
{"angle": "O9-C8-C10", "value_degrees": 119.2}

CC(C)N1CC[C@H](C(=O)c2ncncc2S(N)(=O)=O)C[C@@H]1F:

{"bond": "C1-C2", "length_angstrom": 1.528}
{"bond": "C2-C3", "length_angstrom": 1.522}
{"bond": "C2-N4", "length_angstrom": 1.468}
{"bond": "N4-C5", "length_angstrom": 1.465}
{"bond": "C5-C6", "length_angstrom": 1.525}
{"bond": "C6-C7", "length_angstrom": 1.516}
{"bond": "C7-C8", "length_angstrom": 1.500}
{"bond": "C8=O9", "length_angstrom": 1.213}
{"bond": "C8-C10", "length_angstrom": 1.513}
{"bond": "C10:N11", "length_angstrom": 1.333}
{"bond": "N11:C12", "length_angstrom": 1.334}
{"bond": "C12:N13", "length_angstrom": 1.330}
{"bond": "N13:C14", "length_angstrom": 1.334}
{"bond": "C14:C15", "length_angstrom": 1.389}
{"bond": "C15-S16", "length_angstrom": 1.768}
{"bond": "S16-N17", "length_angstrom": 1.626}
{"bond": "S16=O18", "length_angstrom": 1.426}
{"bond": "S16=O19", "length_angstrom": 1.426}
{"bond": "C7-C20", "length_angstrom": 1.539}
{"bond": "C20-C21", "length_angstrom": 1.525}
{"bond": "C21-F22", "length_angstrom": 1.431}
{"bond": "C21-N4", "length_angstrom": 1.403}
{"bond": "C15:C10", "length_angstrom": 1.395}
{"bond": "C1-H23", "length_angstrom": 1.090}
{"bond": "C1-H24", "length_angstrom": 1.087}
{"bond": "C1-H25", "length_angstrom": 1.090}
{"bond": "C2-H26", "length_angstrom": 1.093}
{"bond": "C3-H27", "length_angstrom": 1.090}
{"bond": "C3-H28", "length_angstrom": 1.089}
{"bond": "C3-H29", "length_angstrom": 1.089}
{"bond": "C5-H30", "length_angstrom": 1.091}
{"bond": "C5-H31", "length_angstrom": 1.094}
{"bond": "C6-H32", "length_angstrom": 1.090}
{"bond": "C6-H33", "length_angstrom": 1.089}
{"bond": "C7-H34", "length_angstrom": 1.094}
{"bond": "C12-H35", "length_angstrom": 1.081}
{"bond": "C14-H36", "length_angstrom": 1.081}
{"bond": "N17-H37", "length_angstrom": 1.012}
{"bond": "N17-H38", "length_angstrom": 1.010}
{"bond": "C20-H39", "length_angstrom": 1.090}
{"bond": "C20-H40", "length_angstrom": 1.091}
{"bond": "C21-H41", "length_angstrom": 1.089}

{"angle": "C1-C2-C3", "value_degrees": 110.8}
{"angle": "C1-C2-N4", "value_degrees": 114.7}
{"angle": "C3-C2-N4", "value_degrees": 110.2}
{"angle": "C2-N4-C5", "value_degrees": 115.5}
{"angle": "C2-N4-C21", "value_degrees": 115.8}
{"angle": "C5-N4-C21", "value_degrees": 115.6}
{"angle": "N4-C5-C6", "value_degrees": 111.6}
{"angle": "C5-C6-C7", "value_degrees": 108.9}
{"angle": "C6-C7-C8", "value_degrees": 112.6}
{"angle": "C6-C7-C20", "value_degrees": 109.3}
{"angle": "C8-C7-C20", "value_degrees": 109.2}
{"angle": "C7-C8-O9", "value_degrees": 124.2}
{"angle": "C7-C8-C10", "value_degrees": 116.6}
{"angle": "O9-C8-C10", "value_degrees": 119.2}

CC(=O)N[C@H](N[N+](=O)[O-])C(=O)O:

{"bond": "C1-C2", "length_angstrom": 1.503}
{"bond": "C2=O3", "length_angstrom": 1.222}
{"bond": "C2-N4", "length_angstrom": 1.360}
{"bond": "N4-C5", "length_angstrom": 1.433}
{"bond": "C5-N6", "length_angstrom": 1.449}
{"bond": "N6-N7", "length_angstrom": 1.390}
{"bond": "N7=O8", "length_angstrom": 1.213}
{"bond": "N7-O9", "length_angstrom": 1.219}
{"bond": "C5-C10", "length_angstrom": 1.522}
{"bond": "C10=O11", "length_angstrom": 1.200}
{"bond": "C10-O12", "length_angstrom": 1.332}
{"bond": "C1-H13", "length_angstrom": 1.087}
{"bond": "C1-H14", "length_angstrom": 1.088}
{"bond": "C1-H15", "length_angstrom": 1.087}
{"bond": "N4-H16", "length_angstrom": 1.006}
{"bond": "C5-H17", "length_angstrom": 1.092}
{"bond": "N6-H18", "length_angstrom": 1.014}
{"bond": "O12-H19", "length_angstrom": 0.966}

{"angle": "C1-C2-O3", "value_degrees": 122.9}
{"angle": "C1-C2-N4", "value_degrees": 116.5}
{"angle": "O3-C2-N4", "value_degrees": 120.6}
{"angle": "C2-N4-C5", "value_degrees": 118.9}
{"angle": "N4-C5-N6", "value_degrees": 114.3}
{"angle": "N4-C5-C10", "value_degrees": 108.5}
{"angle": "N6-C5-C10", "value_degrees": 112.9}
{"angle": "C5-N6-N7", "value_degrees": 114.9}
{"angle": "N6-N7-O8", "value_degrees": 116.3}
{"angle": "N6-N7-O9", "value_degrees": 116.6}
{"angle": "O8-N7-O9", "value_degrees": 127.0}
{"angle": "C5-C10-O11", "value_degrees": 123.2}
{"angle": "C5-C10-O12", "value_degrees": 111.7}
{"angle": "O11-C10-O12", "value_degrees": 125.0}

C[S@](=O)/C=C/C=N/CN:

{"bond": "C1-S2", "length_angstrom": 1.800}
{"bond": "S2=O3", "length_angstrom": 1.478}
{"bond": "S2-C4", "length_angstrom": 1.773}
{"bond": "C4=C5", "length_angstrom": 1.335}
{"bond": "C5-C6", "length_angstrom": 1.457}
{"bond": "C6=N7", "length_angstrom": 1.273}
{"bond": "N7-C8", "length_angstrom": 1.459}
{"bond": "C8-N9", "length_angstrom": 1.443}
{"bond": "C1-H10", "length_angstrom": 1.089}
{"bond": "C1-H11", "length_angstrom": 1.088}
{"bond": "C1-H12", "length_angstrom": 1.087}
{"bond": "C4-H13", "length_angstrom": 1.084}
{"bond": "C5-H14", "length_angstrom": 1.083}
{"bond": "C6-H15", "length_angstrom": 1.097}
{"bond": "C8-H16", "length_angstrom": 1.096}
{"bond": "C8-H17", "length_angstrom": 1.090}
{"bond": "N9-H18", "length_angstrom": 1.012}
{"bond": "N9-H19", "length_angstrom": 1.011}

{"angle": "C1-S2-O3", "value_degrees": 107.0}
{"angle": "C1-S2-C4", "value_degrees": 95.7}
{"angle": "O3-S2-C4", "value_degrees": 107.5}
{"angle": "S2-C4-C5", "value_degrees": 119.8}
{"angle": "C4-C5-C6", "value_degrees": 122.1}
{"angle": "C5-C6-N7", "value_degrees": 121.1}
{"angle": "C6-N7-C8", "value_degrees": 116.7}
{"angle": "N7-C8-N9", "value_degrees": 112.9}

C[S@](=O)/C=C\C=N/CN:

{"bond": "C1-S2", "length_angstrom": 1.798}
{"bond": "S2=O3", "length_angstrom": 1.479}
{"bond": "S2-C4", "length_angstrom": 1.780}
{"bond": "C4=C5", "length_angstrom": 1.340}
{"bond": "C5-C6", "length_angstrom": 1.467}
{"bond": "C6=N7", "length_angstrom": 1.276}
{"bond": "N7-C8", "length_angstrom": 1.465}
{"bond": "C8-N9", "length_angstrom": 1.441}
{"bond": "C1-H10", "length_angstrom": 1.087}
{"bond": "C1-H11", "length_angstrom": 1.088}
{"bond": "C1-H12", "length_angstrom": 1.088}
{"bond": "C4-H13", "length_angstrom": 1.085}
{"bond": "C5-H14", "length_angstrom": 1.082}
{"bond": "C6-H15", "length_angstrom": 1.087}
{"bond": "C8-H16", "length_angstrom": 1.092}
{"bond": "C8-H17", "length_angstrom": 1.092}
{"bond": "N9-H18", "length_angstrom": 1.011}
{"bond": "N9-H19", "length_angstrom": 1.011}

{"angle": "C1-S2-O3", "value_degrees": 106.6}
{"angle": "C1-S2-C4", "value_degrees": 95.1}
{"angle": "O3-S2-C4", "value_degrees": 105.6}
{"angle": "S2-C4-C5", "value_degrees": 124.9}
{"angle": "C4-C5-C6", "value_degrees": 124.1}
{"angle": "C5-C6-N7", "value_degrees": 126.7}
{"angle": "C6-N7-C8", "value_degrees": 119.3}
{"angle": "N7-C8-N9", "value_degrees": 113.2}